Geometry (computed, gas phase, Å, at the energy minimum)

42
C13H19FN2O6S
C 4.117 -1.400 1.571
C -1.307 -0.198 0.904
O 3.334 2.392 0.292
H 1.119 1.793 1.712
C -2.071 0.399 -1.415
C 4.146 1.508 0.317
O 1.041 -1.363 2.811
C 4.292 0.626 1.534
H -0.549 2.284 -0.026
C -2.803 -0.085 -2.658
H -4.716 0.123 -2.056
H 5.449 0.424 -0.469
F -2.847 1.453 -0.883
H -2.197 -0.861 -3.134
O 2.117 0.665 3.806
H -1.891 0.608 1.354
C 0.008 1.449 -0.458
H -3.528 -2.525 -1.813
H 4.293 -2.387 1.961
O 4.947 1.219 -0.704
H -3.328 -2.097 0.609
H 0.684 -0.488 0.162
N -4.123 -0.627 -2.388
N 0.745 0.854 1.783
C 0.081 0.329 0.571
C -0.700 0.969 -1.720
C -4.075 -1.682 -1.379
C -2.006 -0.698 -0.355
H 1.011 1.805 -0.697
H -0.805 1.789 -2.431
H 4.549 1.194 2.423
H -1.400 -1.501 -0.794
H -4.001 -0.483 0.409
H -2.894 0.744 -3.360
O 5.198 -0.508 1.355
O 3.139 -1.196 0.576
C -3.399 -1.253 -0.080
C 3.132 -0.347 1.740
S 1.668 -0.094 2.690
H -5.092 -2.023 -1.191
H -0.107 0.190 -2.205
H -1.230 -1.003 1.635
SMILES: O=C(O)[C@@H]1O[C@@H]2O[C@@]21S(=O)(=O)N[C@@H]1CC[C@@]2(F)CNCC[C@@H]2C1